Binding of pairs of molecules, computed (isolated molecules, best geometry found, against the relaxed molecules far apart, ±0.1 kcal/mol)

pair: interaction energy (kcal/mol); closest contact
- NC(N)=[NH2+] with CSC: -16.0; H···S 2.38 Å
- C=C([SiH3])[C@@H]1CO1 with NC=O: -8.9; O···H 1.92 Å
- O=c1cc[nH]c(=O)[nH]1 with FF: -2.1; H···F 2.35 Å